**Conformers, computed (gas phase, atoms numbered as in the SMILES, hydrogens last, ±0.4 kJ/mol)**

**NC(=O)c1ncn([C@H](C(N)=O)[C@H](O)B(O)OB(O)O)n1**

conformer: shape | relative energy (kJ/mol)
- 1: H21-N1-C2-O3 -173°; N1-C2-C4-N5 -16°; C6-N7-C8-C9 39°; N7-C8-C9-N10 173°; C8-C9-N10-H25 174°; hydrogen bond O13-H···O16 2.19 Å; hydrogen bond O15-H···O19 1.99 Å; hydrogen bond O19-H···O3 1.98 Å | 0.0
- 2: H21-N1-C2-O3 -8°; N1-C2-C4-N5 -173°; C6-N7-C8-C9 53°; N7-C8-C9-N10 -90°; C8-C9-N10-H25 -6°; hydrogen bond N10-H···O13 1.94 Å; hydrogen bond O13-H···O16 2.13 Å; hydrogen bond O15-H···O18 2.00 Å | 10.5
- 3: H21-N1-C2-O3 0°; N1-C2-C4-N5 -1°; C6-N7-C8-C9 -127°; N7-C8-C9-N10 11°; C8-C9-N10-H25 -173°; hydrogen bond O18-H···O15 1.99 Å | 13.1
- 4: H21-N1-C2-O3 -178°; N1-C2-C4-N5 4°; C6-N7-C8-C9 -60°; N7-C8-C9-N10 -174°; C8-C9-N10-H25 174°; hydrogen bond N10-H···O13 1.99 Å; hydrogen bond O18-H···O15 2.16 Å | 24.0
- 5: H21-N1-C2-O3 5°; N1-C2-C4-N5 177°; C6-N7-C8-C9 -101°; N7-C8-C9-N10 90°; C8-C9-N10-H25 9°; hydrogen bond O19-H···O11 2.03 Å | 41.2

**NC(=O)c1ncn([C@H](C(N)=O)[C@@H](O)B(O)OB(O)O)n1**

- 1: H21-N1-C2-O3 180°; N1-C2-C4-N5 2°; C6-N7-C8-C9 -96°; N7-C8-C9-N10 -102°; C8-C9-N10-H25 173°; hydrogen bond N10-H···O16 1.93 Å; hydrogen bond O13-H···O15 2.06 Å; hydrogen bond O15-H···O19 2.01 Å; hydrogen bond O19-H···O3 1.79 Å | 0.0
- 2: H21-N1-C2-O3 -10°; N1-C2-C4-N5 -169°; C6-N7-C8-C9 -126°; N7-C8-C9-N10 -3°; C8-C9-N10-H25 -175°; hydrogen bond N10-H···N20 2.19 Å; hydrogen bond O13-H···O11 1.92 Å; hydrogen bond O15-H···O13 2.06 Å; hydrogen bond O18-H···O15 2.02 Å | 19.8
- 3: H21-N1-C2-O3 4°; N1-C2-C4-N5 5°; C6-N7-C8-C9 95°; N7-C8-C9-N10 49°; C8-C9-N10-H25 179°; hydrogen bond N10-H···N20 2.28 Å; hydrogen bond O13-H···O11 1.96 Å; hydrogen bond O15-H···O13 2.08 Å | 22.0
- 4: H21-N1-C2-O3 -177°; N1-C2-C4-N5 -3°; C6-N7-C8-C9 22°; N7-C8-C9-N10 46°; C8-C9-N10-H25 9°; hydrogen bond O13-H···N20 2.04 Å; hydrogen bond O19-H···O13 1.77 Å | 33.7
- 5: H21-N1-C2-O3 178°; N1-C2-C4-N5 3°; C6-N7-C8-C9 -105°; N7-C8-C9-N10 -57°; C8-C9-N10-H25 15°; hydrogen bond O15-H···N20 1.96 Å | 40.8

**NC1C=CNC=C1**

- 1: H8-N1-C2-C3 62° | 0.0
- 2: H8-N1-C2-C3 178° | 11.0

15
NC1C=CNC=C1 conformer 1, 0.0 kJ/mol
N -0.577 1.720 -1.114
C 0.373 1.003 -0.243
C -0.209 0.585 1.081
C -0.488 -0.692 1.380
N -0.190 -1.730 0.517
C 0.571 -1.455 -0.606
C 0.879 -0.205 -0.975
H -0.870 2.583 -0.669
H -1.409 1.152 -1.223
H 1.196 1.705 -0.081
H -0.468 1.351 1.798
H -0.960 -0.980 2.307
H -0.207 -2.667 0.868
H 0.898 -2.318 -1.167
H 1.461 -0.051 -1.872

15
NC1C=CNC=C1 conformer 2, 11.0 kJ/mol
N -2.006 -0.206 -0.093
C -0.655 -0.799 0.039
C 0.155 -0.470 -1.181
C 1.065 0.512 -1.184
N 1.378 1.225 -0.040
C 0.931 0.740 1.175
C 0.018 -0.236 1.257
H -2.561 -0.453 0.719
H -2.474 -0.613 -0.896
H -0.723 -1.889 0.140
H -0.037 -1.005 -2.100
H 1.611 0.794 -2.072
H 2.202 1.795 -0.049
H 1.377 1.191 2.049
H -0.281 -0.587 2.234

**CN(COc1ccccc1)C(=O)COC(F)(F)F**

- 1: C1-N2-C3-O4 -54°; N2-C3-O4-C5 -73°; C3-O4-C5-C6 -8°; C1-N2-C11-O12 -176°; N2-C11-C13-O14 50° | 0.0
- 2: C1-N2-C3-O4 -59°; N2-C3-O4-C5 -71°; C3-O4-C5-C6 171°; C1-N2-C11-O12 180°; N2-C11-C13-O14 -59° | 0.0
- 3: C1-N2-C3-O4 -58°; N2-C3-O4-C5 -72°; C3-O4-C5-C6 -8°; C1-N2-C11-O12 178°; N2-C11-C13-O14 -51° | 0.2
- 4: C1-N2-C3-O4 -53°; N2-C3-O4-C5 -71°; C3-O4-C5-C6 170°; C1-N2-C11-O12 -177°; N2-C11-C13-O14 57° | 0.3
- 5: C1-N2-C3-O4 -78°; N2-C3-O4-C5 178°; C3-O4-C5-C6 2°; C1-N2-C11-O12 -5°; N2-C11-C13-O14 51° | 4.3